Bond lengths and angles, calculated (isolated molecules, atoms numbered as in the SMILES, hydrogens last)

NCc1ccccc1NC(=O)c1cccnc1

{"bond": "N1-C2", "length_angstrom": 1.472}
{"bond": "C2-C3", "length_angstrom": 1.505}
{"bond": "C3:C4", "length_angstrom": 1.390}
{"bond": "C4:C5", "length_angstrom": 1.391}
{"bond": "C5:C6", "length_angstrom": 1.388}
{"bond": "C6:C7", "length_angstrom": 1.390}
{"bond": "C7:C8", "length_angstrom": 1.394}
{"bond": "C8-N9", "length_angstrom": 1.405}
{"bond": "N9-C10", "length_angstrom": 1.361}
{"bond": "C10=O11", "length_angstrom": 1.219}
{"bond": "C10-C12", "length_angstrom": 1.500}
{"bond": "C12:C13", "length_angstrom": 1.392}
{"bond": "C13:C14", "length_angstrom": 1.385}
{"bond": "C14:C15", "length_angstrom": 1.391}
{"bond": "C15:N16", "length_angstrom": 1.334}
{"bond": "N16:C17", "length_angstrom": 1.335}
{"bond": "C8:C3", "length_angstrom": 1.407}
{"bond": "C17:C12", "length_angstrom": 1.395}

{"angle": "N1-C2-C3", "value_degrees": 111.5}
{"angle": "C2-C3-C4", "value_degrees": 120.1}
{"angle": "C2-C3-C8", "value_degrees": 120.9}
{"angle": "C4-C3-C8", "value_degrees": 118.9}
{"angle": "C3-C4-C5", "value_degrees": 121.2}
{"angle": "C4-C5-C6", "value_degrees": 119.2}
{"angle": "C5-C6-C7", "value_degrees": 120.8}
{"angle": "C6-C7-C8", "value_degrees": 119.6}
{"angle": "C7-C8-N9", "value_degrees": 122.9}
{"angle": "C7-C8-C3", "value_degrees": 120.2}
{"angle": "N9-C8-C3", "value_degrees": 116.9}
{"angle": "C8-N9-C10", "value_degrees": 127.4}
{"angle": "N9-C10-O11", "value_degrees": 124.5}
{"angle": "N9-C10-C12", "value_degrees": 114.9}

FC(F)(F)O[C@@H]1CNCS[C@@H]1Cl

{"bond": "F1-C2", "length_angstrom": 1.317}
{"bond": "C2-F3", "length_angstrom": 1.341}
{"bond": "C2-F4", "length_angstrom": 1.340}
{"bond": "C2-O5", "length_angstrom": 1.337}
{"bond": "O5-C6", "length_angstrom": 1.440}
{"bond": "C6-C7", "length_angstrom": 1.524}
{"bond": "C7-N8", "length_angstrom": 1.454}
{"bond": "N8-C9", "length_angstrom": 1.436}
{"bond": "C9-S10", "length_angstrom": 1.831}
{"bond": "S10-C11", "length_angstrom": 1.796}
{"bond": "C11-Cl12", "length_angstrom": 1.793}
{"bond": "C11-C6", "length_angstrom": 1.526}

{"angle": "F1-C2-F3", "value_degrees": 108.5}
{"angle": "F1-C2-F4", "value_degrees": 108.3}
{"angle": "F1-C2-O5", "value_degrees": 108.6}
{"angle": "F3-C2-F4", "value_degrees": 106.2}
{"angle": "F3-C2-O5", "value_degrees": 112.6}
{"angle": "F4-C2-O5", "value_degrees": 112.4}
{"angle": "C2-O5-C6", "value_degrees": 115.5}
{"angle": "O5-C6-C7", "value_degrees": 106.3}
{"angle": "O5-C6-C11", "value_degrees": 110.1}
{"angle": "C7-C6-C11", "value_degrees": 113.8}
{"angle": "C6-C7-N8", "value_degrees": 114.1}
{"angle": "C7-N8-C9", "value_degrees": 113.3}
{"angle": "N8-C9-S10", "value_degrees": 114.9}
{"angle": "C9-S10-C11", "value_degrees": 96.5}